Relaxed molecules: calculated positions (Å); atoms in the order of the SMILES, hydrogens last

atom x y z
C1 -0.136 -1.268 0.769
C2 0.064 0.080 0.065
C3 1.030 0.945 0.873
C4 0.619 -0.132 -1.351
C5 -1.234 0.811 -0.002
O6 -2.292 0.426 -0.587
O7 -2.298 -0.769 -1.235
H8 0.827 -1.776 0.824
H9 -0.501 -1.125 1.786
H10 -0.839 -1.889 0.222
H11 1.187 1.915 0.399
H12 1.995 0.445 0.945
H13 0.660 1.111 1.886
H14 -0.070 -0.719 -1.951
H15 0.798 0.824 -1.844
H16 1.571 -0.657 -1.273
H17 -1.382 1.776 0.471

Bonds of each atom but hydrogen, with their lengths:
C1: C2 1.534, H8 1.090, H9 1.090, H10 1.086
C2: C1 1.534, C3 1.528, C4 1.536, C5 1.491
C3: C2 1.528, H11 1.091, H12 1.089, H13 1.091
C4: C2 1.536, H14 1.086, H15 1.090, H16 1.090
C5: C2 1.491, O6 1.269, H17 1.085
O6: C5 1.269, O7 1.359
O7: O6 1.359

Double bond: C5=O6

SMILES: CC(C)(C)/C=[O+]\[O-]

---

atom x y z
C1 -1.730 -3.860 0.121
O2 -0.356 -3.681 -0.175
C3 0.087 -2.411 -0.200
C4 -0.622 -1.298 0.042
C5 -0.053 0.049 -0.004
C6 1.156 0.349 -0.646
C7 1.666 1.636 -0.649
C8 0.949 2.641 -0.013
N9 1.478 4.005 -0.022
O10 0.829 4.870 0.550
O11 2.537 4.201 -0.602
C12 -0.259 2.391 0.617
C13 -0.751 1.094 0.615
H14 -1.911 -4.929 0.082
H15 -1.962 -3.482 1.118
H16 -2.352 -3.351 -0.616
H17 1.141 -2.386 -0.439
H18 -1.663 -1.367 0.325
H19 1.700 -0.425 -1.167
H20 2.595 1.876 -1.141
H21 -0.790 3.198 1.095
H22 -1.690 0.883 1.107

Bonds of each atom but hydrogen, with their lengths:
C1: O2 1.417, H14 1.085, H15 1.091, H16 1.090
O2: C1 1.417, C3 1.345
C3: O2 1.345, C4 1.342, H17 1.081
C4: C3 1.342, C5 1.463, H18 1.081
C5: C4 1.463, C6 1.401, C13 1.401
C6: C5 1.401, C7 1.384, H19 1.080
C7: C6 1.384, C8 1.389, H20 1.078
C8: C7 1.389, N9 1.463, C12 1.385
N9: C8 1.463, O10 1.223, O11 1.223
O10: N9 1.223
O11: N9 1.223
C12: C8 1.385, C13 1.387, H21 1.078
C13: C5 1.401, C12 1.387, H22 1.081

Double bonds: C3=C4, N9=O10
Aromatic bonds: C5:C6, C5:C13, C6:C7, C7:C8, C8:C12, C12:C13

SMILES: CO/C=C/c1ccc([N+](=O)[O-])cc1